Calculated geometry and vibrations of FC(F)(F)O/C(=N/[C@@H]1CCC[C@@H]2CSCN[C@H]21)c1nn[nH]n1, C11H15F3N6OS (gas phase, Å, at the energy minimum)

37
FC(F)(F)O/C(=N/[C@@H]1CCC[C@@H]2CSCN[C@H]21)c1nn[nH]n1 C11H15F3N6OS
N 1.421 0.535 0.140
C 0.424 2.964 1.365
H 1.211 -3.455 2.825
H 2.883 0.238 1.585
N 1.375 -3.160 1.877
H -0.918 -0.832 0.611
F -0.378 -2.197 -3.979
C -2.288 0.221 -0.675
C 0.882 -2.091 -3.587
N 0.417 -2.692 1.097
H -1.838 2.949 -0.270
N -0.359 -1.025 -1.423
S 1.946 2.344 2.153
H -3.004 0.616 1.317
C -1.920 2.337 0.633
O 1.087 -2.567 -2.328
H 2.056 1.025 -0.471
C 0.037 0.959 -0.091
C 0.505 -1.915 -1.257
F 1.628 -2.833 -4.389
C -0.536 1.834 1.031
F 1.261 -0.827 -3.719
H -3.839 1.518 0.066
N 2.564 -3.239 1.310
H -2.934 -0.647 -0.813
N 2.404 -2.807 0.090
C 1.095 -2.472 -0.021
H 0.681 3.517 0.460
C 1.872 0.629 1.499
H 1.219 0.032 2.135
H -0.032 3.660 2.068
H 0.022 1.545 -1.016
H -2.316 2.980 1.421
C -2.858 1.161 0.380
H -2.230 0.731 -1.640
H -0.659 1.217 1.929
C -0.884 -0.252 -0.314

Vibrational wavenumbers, cm⁻¹: 21, 36, 41, 52, 57, 82, 91, 110, 117, 172, 198, 218, 230, 268, 278, 317, 329, 340, 354, 388, 418, 443, 449, 484, 514, 520, 544, 590, 593, 606, 622, 658, 670, 682, 732, 747, 764, 787, 816, 838, 865, 878, 886, 901, 944, 971, 993, 1029, 1043, 1047, 1054, 1089, 1099, 1114, 1122, 1132, 1139, 1163, 1179, 1188, 1194, 1219, 1234, 1237, 1246, 1251, 1268, 1271, 1285, 1292, 1295, 1307, 1338, 1349, 1355, 1361, 1380, 1383, 1392, 1410, 1414, 1475, 1488, 1489, 1494, 1496, 1503, 1508, 1540, 1768, 3006, 3018, 3025, 3026, 3036, 3043, 3055, 3060, 3072, 3084, 3093, 3102, 3120, 3562, 3657
Zero-point energy: 179.0 kcal/mol
Entropy at 298.15 K (vibrations below 60 cm^-1 counted as 60): 599.6 J/(mol K)
Rotational constants (GHz): 0.347, 0.194, 0.159